## Enthalpies of homolysis of CP(C)COC(=O)CF (computed, gas phase, 298.15 K, machine-learned potential, ±0.5 kcal/mol)

bond: radicals formed, enthalpy of homolysis (kcal/mol)
- C-P: C[P]C + [CH2]OC(=O)CF, 71.7
- C-P: [CH3] + C[P]COC(=O)CF, 76.1
- C-O: [CH2]P(C)C + [O]C(=O)CF, 84.6
- C-C: CP(C)CO[C]=O + [CH2]F, 90.4
- C-O: CP(C)C[O] + O=[C]CF, 91.9
- C-H: CP(C)COC(=O)[CH]F + [H], 93.7
- C-H: CP(C)[CH]OC(=O)CF + [H], 95.6
- C-H: [CH2]P(C)COC(=O)CF + [H], 98.3
- C-F: [CH2]C(=O)OCP(C)C + [F], 104.3